Vibrations (computed, gas phase, harmonic)

**O=C(Nc1ccccc1)OB(O)N(C(=O)O)c1ccccc1, C14H13BN2O5**

Vibrational wavenumbers, cm⁻¹: 5, 20, 30, 44, 62, 70, 93, 111, 118, 130, 183, 206, 248, 275, 278, 350, 360, 405, 413, 416, 428, 445, 512, 514, 541, 572, 579, 596, 625, 628, 649, 670, 703, 707, 733, 758, 765, 781, 788, 798, 825, 845, 851, 866, 918, 930, 965, 984, 986, 1004, 1007, 1014, 1018, 1026, 1049, 1053, 1082, 1098, 1111, 1124, 1173, 1174, 1193, 1201, 1227, 1252, 1279, 1300, 1317, 1334, 1351, 1357, 1368, 1451, 1461, 1484, 1488, 1534, 1535, 1580, 1637, 1646, 1649, 1656, 1769, 1788, 3168, 3184, 3187, 3192, 3196, 3200, 3209, 3210, 3216, 3251, 3636, 3644, 3796
Zero-point energy: 166.8 kcal/mol
Entropy at 298.15 K (vibrations below 60 cm^-1 counted as 60): 593.7 J/(mol K)
Rotational constants (GHz): 0.556, 0.188, 0.163

**O=C(Nc1ccccc1)Sc1[nH]c(S(=O)(=O)c2nncs2)nc1O, C12H9N5O4S3**

Vibrational wavenumbers, cm⁻¹: 5, 15, 20, 25, 36, 44, 53, 71, 108, 134, 152, 173, 192, 217, 237, 256, 269, 294, 313, 335, 354, 357, 377, 401, 412, 478, 504, 517, 531, 541, 553, 580, 590, 618, 622, 625, 641, 660, 672, 695, 702, 720, 766, 767, 778, 823, 837, 844, 893, 917, 920, 985, 1006, 1008, 1016, 1048, 1051, 1110, 1114, 1122, 1160, 1173, 1178, 1202, 1205, 1244, 1248, 1262, 1336, 1343, 1359, 1396, 1408, 1418, 1445, 1474, 1478, 1510, 1534, 1565, 1630, 1647, 1653, 1759, 3169, 3191, 3200, 3214, 3244, 3252, 3612, 3614, 3821
Zero-point energy: 137.3 kcal/mol
Entropy at 298.15 K (vibrations below 60 cm^-1 counted as 60): 651.2 J/(mol K)
Rotational constants (GHz): 0.493, 0.075, 0.071